Calculated proton affinities (gas phase, 298.15 K, ±2 kJ/mol):

**CN(C)c1ccco1 (2-dimethylaminofuran)**

| ion formed | atom | proton affinity (kJ/mol) |
| --- | --- | --- |
| C[NH+](C)c1ccco1 | N | 908.7 |

**COC(=O)c1ccc(C(=O)N=[N+]=[N-])o1**

| ion formed | atom | proton affinity (kJ/mol) |
| --- | --- | --- |
| COC(=O)c1ccc(C(=[OH+])N=[N+]=[N-])o1 | O | 844.7 |
| COC(=[OH+])c1ccc(C(=O)N=[N+]=[N-])o1 | O | 841.9 |
| C[OH+]C(=O)c1ccc(C(=O)N=[N+]=[N-])o1 | O | 755.6 |

**COC(=O)c1ccc(C(F)(F)F)o1**

| ion formed | atom | proton affinity (kJ/mol) |
| --- | --- | --- |
| COC(=[OH+])c1ccc(C(F)(F)F)o1 | O | 826.7 |
| C[OH+]C(=O)c1ccc(C(F)(F)F)o1 | O | 738.0 |

**COC(=O)c1ccc(C)o1**

| ion formed | atom | proton affinity (kJ/mol) |
| --- | --- | --- |
| COC(=[OH+])c1ccc(C)o1 | O | 873.2 |
| C[OH+]C(=O)c1ccc(C)o1 | O | 780.3 |